Calculated isomers (gas phase, 298.15 K)

C7H13NO3 (±0.9 kJ/mol)

| isomer | ΔH relative to the lowest isomer listed (kJ/mol) |
| --- | --- |
| C[C@@H](O[C@@H]1CCNC1)C(=O)O | 0 |
| C[C@@H](O[C@H]1CCNC1)C(=O)O | 0 |

C13H17ClFN3O4S (±1.4 kJ/mol)

| isomer | ΔH relative to the lowest isomer listed (kJ/mol) |
| --- | --- |
| CS(=O)(=O)[C@@H]1[C@@H](Oc2cncc(Cl)n2)[C@H](/C=N/O)CCC[C@H]1F | 12 |
| CS(=O)(=O)[C@@H]1[C@@H](Oc2cncc(Cl)n2)[C@@H](/C=N/O)CCC[C@H]1F | 12 |
| CS(=O)(=O)[C@@H]1[C@@H](Oc2cncc(Cl)n2)[C@H](/C=N\O)CCC[C@@H]1F | 10 |
| CS(=O)(=O)[C@@H]1[C@@H](Oc2cncc(Cl)n2)[C@@H](/C=N\O)CCC[C@@H]1F | 0 |

C4H12BNO3 (±1.7 kJ/mol)

| isomer | ΔH relative to the lowest isomer listed (kJ/mol) |
| --- | --- |
| CO[C@@H](CN)CB(O)O | 44 |
| N[C@@H](CCCO)B(O)O | 27 |
| N[C@@H](CCO)CB(O)O | 0 |

C6H6FNO (±0.8 kJ/mol)

| isomer | ΔH relative to the lowest isomer listed (kJ/mol) |
| --- | --- |
| N#C/C=C\C(=O)CCF | 7 |
| N#C/C=C/C(=O)CCF | 0 |

C7H12O2S (±1.9 kJ/mol)

| isomer | ΔH relative to the lowest isomer listed (kJ/mol) |
| --- | --- |
| C#CC[C@@](O)(CSC)OC | 153 |
| C/C(=C\C1CC1)S(C)(=O)=O | 113 |
| COC(=O)[C@@H]1CC[C@H]1SC | 18 |
| C=C(C)COC(=O)CSC | 0 |

C8H12N2O2S (±1 kJ/mol)

| isomer | ΔH relative to the lowest isomer listed (kJ/mol) |
| --- | --- |
| CO[C@@H]1CSc2[nH]cnc2C[C@@H]1O | 7 |
| CO[C@@H]1CSc2[nH]cnc2C[C@H]1O | 0 |

C11H9NO2S (±3 kJ/mol)

| isomer | ΔH relative to the lowest isomer listed (kJ/mol) |
| --- | --- |
| Cc1ccc(-c2ccc([N+](=O)[O-])s2)cc1 | 292 |
| C#Cc1cc2cccc(S(C)(=O)=O)c2[nH]1 | 190 |
| N#Cc1ccc(C(=O)/C=C/[C@@H](O)S)cc1 | 121 |
| N#Cc1ccc([C@@H](O)/C=C/C(=O)S)cc1 | 106 |
| O=S(=O)(c1ccccc1)c1ccccn1 | 100 |
| N#Cc1ccc(CSC(=O)CC=O)cc1 | 72 |
| NC(=O)c1ccc(Oc2ccccc2)s1 | 44 |
| N#Cc1ccc(CC(=S)CC(=O)O)cc1 | 41 |
| N#Cc1ccc(C(=O)CCC(=O)S)cc1 | 36 |
| CC(=O)Oc1cccnc1-c1cccs1 | 29 |
| CC(=O)Oc1csc(-c2ccccc2)n1 | 0 |

C11H8FNO3 (±3 kJ/mol)

| isomer | ΔH relative to the lowest isomer listed (kJ/mol) |
| --- | --- |
| O=C(O)Cc1cc(-c2ccc(F)cc2)on1 | 44 |
| CC(=O)Cc1coc2c(C=O)cnc(F)c12 | 35 |
| O=C(O)N(c1ccc(F)cc1)c1ccco1 | 0 |